Proton affinities, computed (isolated molecules, 298.15 K, ±2 kJ/mol)

**COC(=O)C(O)C(=O)OCS**

ion formed,atom,proton affinity (kJ/mol)
COC(=O)C(O)C(=[OH+])OCS,O,843.2
COC(=[OH+])C(O)C(=O)OCS,O,837.4
COC(=O)C([OH2+])C(=O)OCS,O,815.7
COC(=O)C(O)C(=O)OC[SH2+],S,766.8
COC(=O)C(O)C(=O)[OH+]CS,O,766.0
C[OH+]C(=O)C(O)C(=O)OCS,O,763.3

**NC(=O)COC(=O)NCO**

ion formed,atom,proton affinity (kJ/mol)
NC(=[OH+])COC(=O)NCO,O,897.3
NC(=O)COC(=[OH+])NCO,O,894.8

**N#CC(O)CB(O)O**

ion formed,atom,proton affinity (kJ/mol)
[NH+]#CC(O)CB(O)O,N,802.2
N#CC(O)CB(O)[OH2+],O,786.7
N#CC([OH2+])CB(O)O,O,786.7

**OCC(CO)C(F)(F)F**

ion formed,atom,proton affinity (kJ/mol)
OCC(C[OH2+])C(F)(F)F,O,822.2

**COC(=O)C1CC(O)CO1**

ion formed,atom,proton affinity (kJ/mol)
COC(=[OH+])C1CC(O)CO1,O,885.1
COC(=O)C1CC(O)C[OH+]1,O,854.5
C[OH+]C(=O)C1CC(O)CO1,O,820.4

**NCc1cccc(C=CCC(N)=O)c1**

ion formed,atom,proton affinity (kJ/mol)
NC(=O)CC=Cc1cccc(C[NH3+])c1,N,992.2
NCc1cccc(C=CCC(N)=[OH+])c1,O,922.5

**CS(=O)(=O)c1ccnc2ncccc12**

ion formed,atom,proton affinity (kJ/mol)
CS(=O)(=O)c1ccnc2[nH+]cccc12,N,935.5
CS(=O)(=O)c1cc[nH+]c2ncccc12,N,928.6
CS(=O)(=[OH+])c1ccnc2ncccc12,O,793.5